## Proton affinities (computed, isolated molecules, 298.15 K, from a machine-learned potential, ±0.7 kcal/mol)

### CC(=O)Nc1cc(OC(=O)c2ccccn2)ccn1

ion formed: atom; proton affinity (kcal/mol)
- CC(=O)Nc1cc(OC(=O)c2ccccn2)cc[nH+]1: N; 234.9
- CC(=[OH+])Nc1cc(OC(=O)c2ccccn2)ccn1: O; 227.9
- CC(=O)Nc1cc(OC(=O)c2cccc[nH+]2)ccn1: N; 224.8
- CC(=O)Nc1cc(OC(=[OH+])c2ccccn2)ccn1: O; 211.6

### CC(=O)Nc1ccc(C(C)(C)C)cc1N=CC1CCCC1

- CC(=O)Nc1ccc(C(C)(C)C)cc1[NH+]=CC1CCCC1: N; 238.3
- CC(=[OH+])Nc1ccc(C(C)(C)C)cc1N=CC1CCCC1: O; 222.8

### CC(=O)Nc1ccc(CN)c(C(N)=O)c1

- CC(=O)Nc1ccc(C[NH3+])c(C(N)=O)c1: N; 238.1
- CC(=[OH+])Nc1ccc(CN)c(C(N)=O)c1: O; 214.6

### CC(=O)Nc1ccc(NC(=O)NC2NC2O)c(P(C)C)c1

- CC(=O)Nc1ccc(NC(=O)NC2NC2O)c([PH+](C)C)c1: P; 239.1
- CC(=O)Nc1ccc(NC(=[OH+])NC2NC2O)c(P(C)C)c1: O; 222.6
- CC(=[OH+])Nc1ccc(NC(=O)NC2NC2O)c(P(C)C)c1: O; 215.4